## Vibrations, calculated (gas phase, harmonic)

### CC[C@H]1N[C@H](OC(F)(F)F)NC[C@@H]1Cc1ccccn1, C13H18F3N3O

Harmonic vibrations (cm^-1): 18, 24, 27, 45, 57, 67, 79, 119, 145, 183, 192, 236, 272, 287, 306, 325, 354, 365, 399, 409, 459, 465, 505, 524, 543, 572, 612, 629, 639, 655, 681, 730, 747, 761, 781, 824, 827, 853, 895, 902, 904, 925, 936, 975, 983, 1009, 1012, 1018, 1044, 1052, 1064, 1070, 1101, 1114, 1122, 1139, 1152, 1162, 1169, 1184, 1193, 1220, 1250, 1259, 1273, 1277, 1296, 1316, 1319, 1332, 1334, 1346, 1370, 1384, 1384, 1403, 1409, 1423, 1430, 1468, 1480, 1488, 1493, 1500, 1508, 1510, 1511, 1514, 1619, 1640, 3011, 3024, 3032, 3037, 3038, 3044, 3069, 3074, 3097, 3099, 3113, 3122, 3170, 3186, 3200, 3212, 3501, 3512
Zero-point energy: 820.3 kJ/mol
Entropy at 298.15 K (vibrations below 60 cm^-1 counted as 60): 583.0 J/(mol K)
Rotational constants (GHz): 0.732, 0.154, 0.148

### CS(=O)(=O)c1csc([N+](=O)[O-])n1, C4H4N2O4S2

Harmonic vibrations (cm^-1): 40, 60, 101, 108, 198, 201, 218, 267, 303, 312, 374, 426, 483, 505, 522, 548, 667, 709, 744, 775, 823, 834, 862, 924, 980, 985, 1110, 1164, 1192, 1321, 1354, 1378, 1391, 1457, 1463, 1472, 1529, 1616, 3062, 3169, 3181, 3262
Zero-point energy: 251.8 kJ/mol
Entropy at 298.15 K (vibrations below 60 cm^-1 counted as 60): 445.0 J/(mol K)
Rotational constants (GHz): 1.603, 0.444, 0.376

### CC(=O)N[C@H]1C=C([SiH3])C1, C6H11NOSi

Harmonic vibrations (cm^-1): 17, 37, 58, 88, 118, 168, 203, 263, 346, 410, 460, 468, 508, 606, 633, 659, 669, 815, 879, 915, 932, 953, 956, 970, 999, 1015, 1021, 1059, 1086, 1123, 1180, 1209, 1227, 1268, 1274, 1357, 1407, 1480, 1480, 1496, 1548, 1602, 1750, 2250, 2252, 2260, 3057, 3058, 3110, 3118, 3144, 3148, 3182, 3645
Zero-point energy: 412.3 kJ/mol
Entropy at 298.15 K (vibrations below 60 cm^-1 counted as 60): 437.6 J/(mol K)
Rotational constants (GHz): 5.037, 0.509, 0.498